Calculated conformers (gas phase, atoms numbered as in the SMILES, hydrogens last, machine-learned potential, ±0.4 kJ/mol)

**COOc1cccc(CC#N)c1**

| conformer | shape | relative energy (kJ/mol) |
| --- | --- | --- |
| 1 | C1-O2-O3-C4 101°; O2-O3-C4-C5 -179°; C7-C8-C9-C10 149° | 0.00 |
| 2 | C1-O2-O3-C4 -103°; O2-O3-C4-C5 176°; C7-C8-C9-C10 -5° | 1.33 |
| 3 | C1-O2-O3-C4 100°; O2-O3-C4-C5 8°; C7-C8-C9-C10 -11° | 2.00 |
| 4 | C1-O2-O3-C4 -102°; O2-O3-C4-C5 -3°; C7-C8-C9-C10 -79° | 4.61 |
| 5 | C1-O2-O3-C4 120°; O2-O3-C4-C5 180°; C7-C8-C9-C10 -78° | 5.09 |

**C[C@@H]1C[C@@H](C(C)(C)C)CCC1=O**

| conformer | shape | relative energy (kJ/mol) |
| --- | --- | --- |
| 1 | C3-C4-C5-C6 -59° | 0.00 |
| 2 | C3-C4-C5-C6 54° | 4.50 |

**N#Cc1ccc([C@H]2CC[C@@H](S)CC2)cc1**

| conformer | shape | relative energy (kJ/mol) |
| --- | --- | --- |
| 1 | C5-C6-C7-C8 119°; C9-C10-S11-H24 -174°; C6 on C7 equatorial; S11 on C10 axial | 0.00 |
| 2 | C5-C6-C7-C8 -62°; C9-C10-S11-H24 63°; C6 on C7 equatorial; S11 on C10 axial | 1.78 |
| 3 | C5-C6-C7-C8 112°; C9-C10-S11-H24 64° | 24.20 |
| 4 | C5-C6-C7-C8 113°; C9-C10-S11-H24 174° | 25.40 |
| 5 | C5-C6-C7-C8 -65°; C9-C10-S11-H24 -64° | 25.53 |

**CC(=O)Oc1cc(C)[nH]n1**

| conformer | shape | relative energy (kJ/mol) |
| --- | --- | --- |
| 1 | C1-C2-O4-C5 -180°; C2-O4-C5-C6 -1° | 0.00 |
| 2 | C1-C2-O4-C5 5°; C2-O4-C5-C6 -115° | 12.88 |

**O=C(Nc1ncn[nH]1)N[C@@H]1C[C@@H](Cl)C[C@@H](Nc2ccccc2)C1**

| conformer | shape | relative energy (kJ/mol) |
| --- | --- | --- |
| 1 | O1-C2-N3-C4 -178°; C2-N3-C4-N5 1°; O1-C2-N9-C10 2°; C2-N9-C10-C11 -162°; C14-C15-N16-C17 -88°; N9 on C10 axial; Cl13 on C12 equatorial; N16 on C15 equatorial; hydrogen bond N9-H···N5 1.93 Å | 0.00 |
| 2 | O1-C2-N3-C4 0°; C2-N3-C4-N5 180°; O1-C2-N9-C10 -167°; C2-N9-C10-C11 -167°; C14-C15-N16-C17 -145°; N9 on C10 equatorial; Cl13 on C12 axial; N16 on C15 axial; hydrogen bond N8-H···O1 2.09 Å | 2.18 |
| 3 | O1-C2-N3-C4 -1°; C2-N3-C4-N5 -178°; O1-C2-N9-C10 -7°; C2-N9-C10-C11 -75°; C14-C15-N16-C17 -63°; N9 on C10 equatorial; Cl13 on C12 axial; N16 on C15 axial; hydrogen bond N8-H···O1 2.11 Å | 2.42 |
| 4 | O1-C2-N3-C4 1°; C2-N3-C4-N5 180°; O1-C2-N9-C10 1°; C2-N9-C10-C11 -78°; C14-C15-N16-C17 -89°; N9 on C10 axial; Cl13 on C12 equatorial; N16 on C15 equatorial; hydrogen bond N8-H···O1 2.11 Å | 2.72 |
| 5 | O1-C2-N3-C4 0°; C2-N3-C4-N5 178°; O1-C2-N9-C10 7°; C2-N9-C10-C11 -163°; C14-C15-N16-C17 -79°; N9 on C10 equatorial; Cl13 on C12 axial; N16 on C15 axial; hydrogen bond N8-H···O1 2.12 Å | 7.98 |

**O=C(Nc1ncn[nH]1)N[C@@H]1C[C@H](Cl)C[C@@H](Nc2ccccc2)C1**

| conformer | shape | relative energy (kJ/mol) |
| --- | --- | --- |
| 1 | O1-C2-N3-C4 2°; C2-N3-C4-N5 178°; O1-C2-N9-C10 8°; C2-N9-C10-C11 -162°; C14-C15-N16-C17 -86°; N9 on C10 equatorial; Cl13 on C12 equatorial; N16 on C15 axial; hydrogen bond N8-H···O1 2.12 Å | 0.00 |
| 2 | O1-C2-N3-C4 -1°; C2-N3-C4-N5 -178°; O1-C2-N9-C10 -10°; C2-N9-C10-C11 -79°; C14-C15-N16-C17 -87°; N9 on C10 equatorial; Cl13 on C12 equatorial; N16 on C15 axial; hydrogen bond N8-H···O1 2.11 Å | 4.22 |
| 3 | O1-C2-N3-C4 -1°; C2-N3-C4-N5 -180°; O1-C2-N9-C10 -170°; C2-N9-C10-C11 -165°; C14-C15-N16-C17 -169°; N9 on C10 equatorial; Cl13 on C12 equatorial; N16 on C15 axial; hydrogen bond N8-H···O1 2.08 Å | 5.41 |
| 4 | O1-C2-N3-C4 -5°; C2-N3-C4-N5 -175°; O1-C2-N9-C10 178°; C2-N9-C10-C11 -152°; C14-C15-N16-C17 -175°; N9 on C10 equatorial; Cl13 on C12 equatorial; N16 on C15 axial; hydrogen bond N8-H···O1 2.07 Å | 6.41 |
| 5 | O1-C2-N3-C4 -1°; C2-N3-C4-N5 -178°; O1-C2-N9-C10 -10°; C2-N9-C10-C11 -78°; C14-C15-N16-C17 -87°; hydrogen bond N8-H···O1 2.11 Å | 24.92 |